Computed bond dissociation enthalpy by substituent (gas phase, 298.15 K, ±2 kJ/mol)

| substituent | molecule | product | bond dissociation enthalpy (kJ/mol) |
| --- | --- | --- | --- |
| vinyl | C=CN1CCC(C(C)=O)C1 | C=CN1[CH]CC(C(C)=O)C1 + [H] | 371.5 |
| ethyl | CCN1CCC(C(C)=O)C1 | CCN1[CH]CC(C(C)=O)C1 + [H] | 381.8 |
| methyl | CC(=O)C1CCN(C)C1 | CC(=O)C1C[CH]N(C)C1 + [H] | 382.0 |
| formyl | CC(=O)C1CCN(C=O)C1 | CC(=O)C1C[CH]N(C=O)C1 + [H] | 384.4 |
| cyclopropyl | CC(=O)C1CCN(C2CC2)C1 | CC(=O)C1C[CH]N(C2CC2)C1 + [H] | 384.8 |
| ethynyl | C#CN1CCC(C(C)=O)C1 | C#CN1[CH]CC(C(C)=O)C1 + [H] | 385.5 |
| methoxy | CON1CCC(C(C)=O)C1 | CON1[CH]CC(C(C)=O)C1 + [H] | 397.1 |
| hydroxy | CC(=O)C1CCN(O)C1 | CC(=O)C1C[CH]N(O)C1 + [H] | 397.9 |

| substituent | molecule | product | bond dissociation enthalpy (kJ/mol) |
| --- | --- | --- | --- |
| mercapto | O=C(O)CC#CCS | [CH2]C(=O)O + [C]#CCS | 497.1 |
| ethynyl | C#CCC#CCC(=O)O | [C]#CCC#C + [CH2]C(=O)O | 497.3 |
| fluoro | O=C(O)CC#CCF | [CH2]C(=O)O + [C]#CCF | 498.5 |
| bromo | O=C(O)CC#CCBr | [CH2]C(=O)O + [C]#CCBr | 499.7 |
| benzyl | O=C(O)CC#CCCc1ccccc1 | [CH2]C(=O)O + [C]#CCCc1ccccc1 | 499.9 |
| acetamido | CC(=O)NCC#CCC(=O)O | [C]#CCNC(C)=O + [CH2]C(=O)O | 501.2 |
| hydroxymethyl | O=C(O)CC#CCCO | [CH2]C(=O)O + [C]#CCCO | 501.8 |
| methoxycarbonyl | COC(=O)CC#CCC(=O)O | [C]#CCC(=O)OC + [CH2]C(=O)O | 505.4 |